## Geometry and vibrations of CC(=O)CC[SiH2]CC(=O)O, C6H12O3Si (calculated, gas phase, Å, at the energy minimum)

Vibrational wavenumbers, cm⁻¹: 22, 71, 87, 108, 111, 127, 149, 168, 234, 286, 397, 415, 463, 518, 543, 588, 625, 633, 682, 696, 733, 771, 813, 846, 881, 912, 928, 962, 978, 1033, 1065, 1113, 1172, 1179, 1200, 1224, 1241, 1312, 1376, 1379, 1403, 1440, 1463, 1465, 1478, 1489, 1768, 1783, 2232, 2242, 3019, 3036, 3049, 3070, 3072, 3090, 3126, 3144, 3161, 3767
Zero-point energy: 4.732 eV
Entropy at 298.15 K (vibrations below 60 cm^-1 counted as 60): 458.7 J/(mol K)
Rotational constants (GHz): 1.388, 0.918, 0.657

22
CC(=O)CC[SiH2]CC(=O)O
C -1.736 -0.475 -2.171
C -0.370 -0.608 -1.558
O 0.577 0.039 -1.954
C -0.240 -1.611 -0.432
C 1.118 -1.578 0.263
Si 1.411 -0.209 1.502
C 1.082 1.527 0.829
C -0.355 1.879 0.982
O -1.281 1.252 0.519
O -0.553 2.977 1.736
H -1.670 0.060 -3.113
H -2.195 -1.452 -2.320
H -2.360 0.086 -1.475
H -0.417 -2.593 -0.883
H -1.069 -1.445 0.258
H 1.904 -1.523 -0.492
H 1.271 -2.513 0.808
H 0.545 -0.405 2.686
H 2.822 -0.266 1.936
H 1.711 2.264 1.322
H 1.315 1.499 -0.236
H -1.510 3.094 1.793